Calculated geometry (isolated molecules, Å, at the energy minimum)

38
C12H19ClN2O4
H -0.6757 1.9528 2.8436
C -0.2192 -0.8506 -1.5714
H -3.4752 -0.1552 -0.6194
C 0.2521 -0.5451 1.4084
C 0.3632 2.9130 -0.1151
H 2.3977 3.4830 0.1224
Cl -0.8888 -1.4899 2.3010
H -2.4213 -1.3099 0.1904
C 1.3250 -2.5383 -0.9993
C -1.7011 0.7452 0.2015
C 1.4366 -3.7663 -0.1315
H -1.7038 1.5356 -0.5552
C -2.1389 1.4346 1.4826
N -0.9313 2.1891 1.8973
H 2.0119 -1.7578 -0.6698
H -2.0921 -1.5732 -2.2531
O -0.0169 -2.0617 -0.9131
O -0.5654 3.5655 -0.5333
H 0.7307 -4.5285 -0.4560
H 3.2108 -0.2901 1.4699
N 1.4552 -0.7916 1.7585
O 2.3882 -0.0099 1.0601
C 1.7616 3.0454 -0.6491
C -1.7171 -0.6780 -1.7592
H -2.4454 0.7313 2.2554
H 0.3019 -0.8455 -2.5323
H -2.9635 2.1192 1.2877
C -0.2014 0.5030 0.3882
H 1.5459 -2.7726 -2.0459
H 1.7648 3.6808 -1.5293
H 2.1581 2.0576 -0.8809
H 1.1118 1.8307 1.5608
H 1.2271 -3.5149 0.9065
C 0.1819 1.8824 1.0014
C -2.4336 -0.4193 -0.4327
H 2.4437 -4.1769 -0.1934
O 0.3973 0.2356 -0.8692
H -1.8747 0.1707 -2.4268

Structure: CCO[C@H]1CC[C@H]2CN[C@H](C(C)=O)[C@]2(/C(Cl)=N\O)O1

48
C15H25N3O4S
H 3.8473 -0.5755 -1.5262
H 3.3873 -2.8115 -1.0603
H 0.0526 2.3734 -0.9298
H -2.2752 0.1180 1.1398
N -2.8420 -3.2153 -2.3999
C -0.6899 -3.4422 -3.0234
O 1.5624 -4.3647 -1.1714
H -1.5566 4.4759 1.3004
C -0.7148 -3.3343 -1.6491
H -3.0738 3.6007 3.8031
H 1.2086 1.5714 1.7620
H 1.3878 -1.5266 -1.7946
C -2.0793 -3.2046 -1.3156
H 0.0847 3.5432 0.3730
C 1.4947 -1.7983 -0.7404
O -0.8337 -0.0780 -1.3776
H -2.3266 -3.4094 -4.3567
N 3.7862 -0.8350 -0.5490
H -1.5080 4.4163 3.7880
H 0.1267 -3.5826 -3.7089
C 3.2335 0.2730 0.2120
C -2.4462 4.2962 3.2497
H 3.8427 1.1577 0.0232
H 1.6933 0.8339 -1.1556
H -3.1278 3.6681 1.3009
H -2.0446 2.1491 0.0054
C -0.5838 -0.4936 -0.0319
H -2.9485 5.2615 3.2062
H -2.5202 -3.1267 -0.3367
C -1.2363 0.4234 1.0005
H 3.0655 -2.3890 0.6150
C 0.0643 2.4741 0.1567
H -1.7033 -0.3961 -1.6310
C 1.7672 0.5825 -0.0902
H 1.0622 -0.9931 1.1885
H -0.7478 0.2682 1.9644
S 0.6718 -3.3965 -0.5961
C 2.9847 -2.0358 -0.4164
O 0.1924 -3.5576 0.7472
C -1.2411 1.9181 0.7140
H 3.3358 0.0331 1.2756
H 2.1462 2.5359 0.6493
C 0.9213 -0.6797 0.1477
N -1.9709 -3.3562 -3.4199
C 1.3276 1.8139 0.7020
H -1.0259 -1.4749 0.1303
O -1.5620 2.5139 1.9690
C -2.1887 3.7752 1.8566

Structure: CCO[C@H]1CC[C@H]2CNC[C@@H](S(=O)(=O)c3cn[nH]c3)[C@@H]2[C@H](O)C1

48
C15H25N3O4S
H 0.2486 3.0757 -0.1917
H -1.1981 -1.8608 0.9758
H 2.2070 3.2981 3.1426
N 0.8147 -5.6451 -1.8955
H -0.9507 -0.0803 2.3432
N -0.4457 -5.3911 -1.4887
O 2.5620 -1.9836 -0.4264
H -1.1582 -6.0751 -1.6655
O -1.8630 -1.4892 0.3820
C 2.0424 2.2499 3.3843
C 1.5018 -4.5742 -1.5260
C -1.6270 0.4963 1.7084
H -1.0495 3.5633 -1.2623
H 0.4984 0.5753 0.2624
H 2.5933 1.6385 2.6721
H 2.5570 -4.4969 -1.7186
C -1.5765 -0.0977 0.3087
O 0.6583 -2.0054 1.1371
N 0.6114 0.4909 -3.2188
S 1.1482 -2.1049 -0.2171
C 0.4413 1.7110 -2.4460
H -0.5520 -1.4660 -1.7109
H -2.4055 0.2988 -0.2785
H 2.1755 -0.1338 -1.9223
H -2.6361 0.3363 2.0934
H 0.4095 0.8675 3.5735
C -0.5886 -4.2065 -0.8725
C -1.2783 1.9825 1.8298
H -1.5308 -3.8418 -0.5010
H 0.0956 2.5077 -3.1054
C 1.2514 -0.5065 -2.3794
C -0.7370 2.7863 -0.5597
H -2.7100 2.5239 0.3222
H -1.7691 3.8596 0.9542
H 2.4336 2.0551 4.3817
H 1.3877 2.0403 -1.9876
O 0.1142 2.2039 2.0168
H 0.0043 2.5233 4.0464
H -1.8011 2.3697 2.7127
C 0.6706 -3.6389 -0.8755
C -0.2685 0.2701 -0.4553
C 0.5705 1.9212 3.3258
H -1.5343 1.2662 -1.8660
C -1.7029 2.8213 0.6257
H 1.5064 -1.3821 -2.9766
C 0.2760 -0.9092 -1.2743
C -0.5924 1.4867 -1.3529
H 1.1954 0.6699 -4.0243

Structure: CCO[C@H]1CC[C@H]2CNC[C@@H](S(=O)(=O)c3cn[nH]c3)[C@@H]2[C@@H](O)C1